## Computed reaction enthalpies from bond strengths (gas phase, 298.15 K, bond dissociation enthalpies in kcal/mol, from a machine-learned potential, ±0.5 kcal/mol)

C=CCc1sncc1C + chlorine (ClCl) → hydrogen chloride (Cl) + C=CC(Cl)c1sncc1C; broken H-C in C=CCc1sncc1C 78.6, Cl-Cl in chlorine (ClCl) 57.8; formed H-Cl in hydrogen chloride (Cl) 103.0, C-Cl in C=CC(Cl)c1sncc1C 60.5; ΔH 136.4 - 163.5 = -27.1 kcal/mol